# Calculated bond lengths and angles (gas phase, atoms numbered as in the SMILES, hydrogens last)

## CCO[C@@H]1C[C@@H](C(=O)C[C@]2(S)NCC[C@H]2S(N)(=O)=O)CCCS1

bond	length (Å)
C1-C2	1.514
C2-O3	1.432
O3-C4	1.415
C4-C5	1.513
C5-C6	1.529
C6-C7	1.512
C7=O8	1.216
C7-C9	1.520
C9-C10	1.533
C10-S11	1.834
C10-N12	1.456
N12-C13	1.472
C13-C14	1.546
C14-C15	1.533
C15-S16	1.782
S16-N17	1.638
S16=O18	1.432
S16=O19	1.432
C6-C20	1.537
C20-C21	1.525
C21-C22	1.527
C22-S23	1.817
S23-C4	1.840
C15-C10	1.553

angle	value (degrees)
C1-C2-O3	112.9
C2-O3-C4	115.2
O3-C4-C5	108.3
O3-C4-S23	108.4
C5-C4-S23	113.2
C4-C5-C6	112.0
C5-C6-C7	112.6
C5-C6-C20	112.6
C7-C6-C20	109.3
C6-C7-O8	122.3
C6-C7-C9	116.4
O8-C7-C9	121.3
C7-C9-C10	113.5
C9-C10-S11	109.3

## CP(C)C[C@@H]1CC[C@@H](Cl)[C@](N)(NN)C1

bond	length (Å)
C1-P2	1.838
P2-C3	1.836
P2-C4	1.848
C4-C5	1.529
C5-C6	1.526
C6-C7	1.525
C7-C8	1.516
C8-Cl9	1.803
C8-C10	1.536
C10-N11	1.459
C10-N12	1.462
N12-N13	1.426
C10-C14	1.532
C14-C5	1.527

angle	value (degrees)
C1-P2-C3	98.8
C1-P2-C4	99.0
C3-P2-C4	98.3
P2-C4-C5	113.9
C4-C5-C6	111.9
C4-C5-C14	110.2
C6-C5-C14	109.7
C5-C6-C7	111.4
C6-C7-C8	110.3
C7-C8-Cl9	109.2
C7-C8-C10	113.0
Cl9-C8-C10	110.4
C8-C10-N11	114.2
C8-C10-N12	106.7

## NC(=O)C[C@@H](N)c1ccccc1

bond	length (Å)
N1-C2	1.358
C2=O3	1.218
C2-C4	1.516
C4-C5	1.525
C5-N6	1.462
C5-C7	1.510
C7:C8	1.393
C8:C9	1.391
C9:C10	1.390
C10:C11	1.391
C11:C12	1.390
C12:C7	1.395

angle	value (degrees)
N1-C2-O3	121.9
N1-C2-C4	114.8
O3-C2-C4	123.2
C2-C4-C5	112.6
C4-C5-N6	108.6
C4-C5-C7	109.6
N6-C5-C7	110.6
C5-C7-C8	120.2
C5-C7-C12	120.9
C8-C7-C12	118.9
C7-C8-C9	120.8
C8-C9-C10	120.0
C9-C10-C11	119.6
C10-C11-C12	120.3

## COCOC(=N)CC(C)C

bond	length (Å)
C1-O2	1.419
O2-C3	1.387
C3-O4	1.414
O4-C5	1.373
C5=N6	1.265
C5-C7	1.501
C7-C8	1.531
C8-C9	1.522
C8-C10	1.523

angle	value (degrees)
C1-O2-C3	112.7
O2-C3-O4	113.5
C3-O4-C5	117.0
O4-C5-N6	127.5
O4-C5-C7	110.8
N6-C5-C7	121.6
C5-C7-C8	112.3
C7-C8-C9	109.8
C7-C8-C10	111.2
C9-C8-C10	110.9

## O=CC(=O)S

bond	length (Å)
O1=C2	1.201
C2-C3	1.533
C3=O4	1.205
C3-S5	1.754

angle	value (degrees)
O1-C2-C3	124.0
C2-C3-O4	118.9
C2-C3-S5	116.8
O4-C3-S5	124.3